# Reaction enthalpies from bond strengths, calculated (gas phase, 298.15 K, bond dissociation enthalpies in kJ/mol, ±2 kJ/mol)

O=CC=Cc1cccs1 + CCl → CC(=O)C=Cc1cccs1 + Cl
Broken: C-H in O=CC=Cc1cccs1 377.7, C-Cl in CCl 349.7
Formed: C-C in CC(=O)C=Cc1cccs1 351.7, H-Cl in Cl 431.1
ΔH = 727.4 - 782.8 = -55.4 kJ/mol